Calculated geometry (isolated molecules, Å, at the energy minimum):

**CO[C@H](O)COC(C)=O, C5H10O4**

19
C5H10O4
H -0.64 1.25 -0.89
C -2.84 -1.77 0.11
H -0.53 0.40 1.37
O 1.28 0.46 -0.78
H -2.83 -1.68 1.19
O -0.51 -0.55 1.20
C -0.74 -0.76 -0.16
C -0.12 0.31 -1.04
H -0.19 0.01 -2.08
O 0.79 1.95 0.84
C 3.09 1.46 0.32
H 3.49 1.94 -0.57
H -2.42 -2.74 -0.17
H 3.53 0.47 0.41
O -2.10 -0.72 -0.50
H 3.32 2.06 1.20
C 1.60 1.34 0.19
H -0.33 -1.75 -0.37
H -3.85 -1.70 -0.26

Rotational constants (GHz): 4.484, 0.818, 0.774

**CO[C@H](O)Cc1ccc([N+](=O)[O-])cc1, C9H11NO4**

25
C9H11NO4
C 0.32 0.63 0.62
C 2.27 0.89 -1.33
H -0.34 2.56 -0.03
O -2.50 0.21 -0.04
N 3.30 1.03 -2.37
C 1.35 1.91 -1.17
H 1.40 2.79 -1.79
H -1.13 1.46 1.94
H -3.32 -2.53 1.42
H -2.76 -0.31 1.85
H -0.38 -0.03 2.53
H 2.98 -1.03 -0.73
C 2.24 -0.26 -0.56
H -1.79 0.28 -0.69
C 1.26 -0.39 0.41
O -1.50 -1.65 0.95
C 0.38 1.77 -0.18
H 1.22 -1.28 1.02
H -2.12 -3.53 0.58
H -3.03 -2.29 -0.31
C -2.56 -2.54 0.64
O 3.28 2.04 -3.06
O 4.12 0.13 -2.47
C -1.95 -0.33 1.13
C -0.76 0.47 1.65

Rotational constants (GHz): 1.627, 0.325, 0.304

**CO[C@H](O)Cc1ccncc1, C8H11NO2**

22
C8H11NO2
C 0.38 1.44 -0.76
H 1.27 0.83 0.84
C -0.86 -2.60 0.79
H -0.92 -1.60 -1.10
H 0.34 2.41 -1.26
H -0.82 -3.60 0.36
C -0.90 -1.33 2.67
H 2.84 0.96 -1.60
C -0.92 -1.49 -0.03
O 1.28 1.63 0.30
O 0.83 0.46 -1.66
H -1.42 1.85 0.29
C -0.98 -0.22 0.55
C -0.96 -0.16 1.94
H 2.28 0.01 -2.99
C 2.03 0.82 -2.31
C -1.01 1.03 -0.29
H 1.89 1.74 -2.89
N -0.84 -2.55 2.13
H -1.63 0.88 -1.17
H -0.88 -1.30 3.76
H -1.01 0.80 2.44

Rotational constants (GHz): 2.255, 0.690, 0.619

**COC[C@H](O)CB(O)O, C4H11BO4**

20
C4H11BO4
C 0.35 0.70 0.96
C -0.60 0.41 -1.36
O -1.96 -0.07 -3.44
H 0.32 0.87 -1.74
C -0.28 -0.26 -0.03
B -1.15 -0.58 -2.47
H 0.94 -1.63 0.59
H -1.20 -0.66 0.42
O 0.62 -1.33 -0.27
O -0.84 -1.90 -2.50
H -0.35 1.51 1.21
C 1.36 0.73 3.07
H -0.25 -2.12 -1.77
H 0.73 1.56 3.42
O 0.68 -0.05 2.11
H -1.32 1.21 -1.20
H 2.28 1.15 2.65
H -2.20 -0.75 -4.07
H 1.60 0.08 3.90
H 1.25 1.14 0.52

Rotational constants (GHz): 4.753, 0.654, 0.591

**COC[C@H](O)CC#N, C5H9NO2**

17
C5H9NO2
C 0.20 -0.79 -2.38
N -0.61 -1.13 -3.13
H -1.26 2.64 1.30
H -1.70 1.17 2.20
C -1.46 1.58 1.22
H 0.80 -2.05 -0.05
H 1.75 0.25 1.19
H -0.69 -0.90 1.49
C -0.47 -0.43 0.53
C 1.19 -0.40 -1.38
H 2.17 -0.76 -1.68
O 1.90 -0.65 0.91
H 1.22 0.69 -1.32
H -1.28 -0.65 -0.17
H -2.32 1.42 0.55
C 0.85 -0.96 0.01
O -0.30 0.97 0.69

Rotational constants (GHz): 2.639, 1.435, 1.041

**COC[C@H](O)CC1CC1, C7H14O2**

23
C7H14O2
H 2.84 -1.93 -1.66
C 1.37 -0.26 -1.71
H 2.14 -0.70 -3.75
C -2.13 0.95 3.17
H 0.59 -0.72 0.86
C 1.38 -0.96 -3.03
O 1.04 1.29 0.72
H -1.84 -0.40 0.93
H -0.34 1.02 -1.45
H -2.59 1.86 2.76
O -0.94 0.63 2.48
C 0.05 0.08 -1.06
H -2.86 0.14 3.10
C 1.80 -1.69 -1.78
H 0.97 1.46 1.67
C -1.17 0.45 1.10
C 0.17 0.20 0.45
H 1.12 -2.43 -1.39
H 0.42 -1.22 -3.46
H -1.87 1.12 4.21
H -1.63 1.35 0.67
H -0.67 -0.71 -1.29
H 2.15 0.47 -1.54

Rotational constants (GHz): 4.804, 0.638, 0.615